**Bond lengths and angles (calculated, isolated molecules, atoms numbered as in the SMILES, hydrogens last)**

NC(=O)CC(=O)/N=C\c1cccs1:

{"bond": "N1-C2", "length_angstrom": 1.350}
{"bond": "C2=O3", "length_angstrom": 1.216}
{"bond": "C2-C4", "length_angstrom": 1.524}
{"bond": "C4-C5", "length_angstrom": 1.516}
{"bond": "C5=O6", "length_angstrom": 1.215}
{"bond": "C5-N7", "length_angstrom": 1.388}
{"bond": "N7=C8", "length_angstrom": 1.275}
{"bond": "C8-C9", "length_angstrom": 1.455}
{"bond": "C9:C10", "length_angstrom": 1.379}
{"bond": "C10:C11", "length_angstrom": 1.413}
{"bond": "C11:C12", "length_angstrom": 1.370}
{"bond": "C12:S13", "length_angstrom": 1.701}
{"bond": "S13:C9", "length_angstrom": 1.724}
{"bond": "N1-H14", "length_angstrom": 1.007}
{"bond": "N1-H15", "length_angstrom": 1.003}
{"bond": "C4-H16", "length_angstrom": 1.087}
{"bond": "C4-H17", "length_angstrom": 1.093}
{"bond": "C8-H18", "length_angstrom": 1.087}
{"bond": "C10-H19", "length_angstrom": 1.079}
{"bond": "C11-H20", "length_angstrom": 1.078}
{"bond": "C12-H21", "length_angstrom": 1.077}

{"angle": "N1-C2-O3", "value_degrees": 123.8}
{"angle": "N1-C2-C4", "value_degrees": 116.3}
{"angle": "O3-C2-C4", "value_degrees": 119.9}
{"angle": "C2-C4-C5", "value_degrees": 117.4}
{"angle": "C4-C5-O6", "value_degrees": 124.1}
{"angle": "C4-C5-N7", "value_degrees": 113.7}
{"angle": "O6-C5-N7", "value_degrees": 121.9}
{"angle": "C5-N7-C8", "value_degrees": 124.2}
{"angle": "N7-C8-C9", "value_degrees": 127.8}
{"angle": "C8-C9-C10", "value_degrees": 131.1}
{"angle": "C8-C9-S13", "value_degrees": 118.1}
{"angle": "C10-C9-S13", "value_degrees": 110.8}
{"angle": "C9-C10-C11", "value_degrees": 112.6}
{"angle": "C10-C11-C12", "value_degrees": 112.5}

CO[P@](=O)(O)OCC(F)(F)F:

{"bond": "C1-O2", "length_angstrom": 1.438}
{"bond": "O2-P3", "length_angstrom": 1.562}
{"bond": "P3=O4", "length_angstrom": 1.457}
{"bond": "P3-O5", "length_angstrom": 1.575}
{"bond": "P3-O6", "length_angstrom": 1.583}
{"bond": "O6-C7", "length_angstrom": 1.416}
{"bond": "C7-C8", "length_angstrom": 1.510}
{"bond": "C8-F9", "length_angstrom": 1.332}
{"bond": "C8-F10", "length_angstrom": 1.333}
{"bond": "C8-F11", "length_angstrom": 1.336}
{"bond": "C1-H12", "length_angstrom": 1.083}
{"bond": "C1-H13", "length_angstrom": 1.088}
{"bond": "C1-H14", "length_angstrom": 1.087}
{"bond": "O5-H15", "length_angstrom": 0.961}
{"bond": "C7-H16", "length_angstrom": 1.088}
{"bond": "C7-H17", "length_angstrom": 1.089}

{"angle": "C1-O2-P3", "value_degrees": 117.9}
{"angle": "O2-P3-O4", "value_degrees": 117.7}
{"angle": "O2-P3-O5", "value_degrees": 102.1}
{"angle": "O2-P3-O6", "value_degrees": 102.0}
{"angle": "O4-P3-O5", "value_degrees": 115.5}
{"angle": "O4-P3-O6", "value_degrees": 114.5}
{"angle": "O5-P3-O6", "value_degrees": 103.0}
{"angle": "P3-O6-C7", "value_degrees": 119.8}
{"angle": "O6-C7-C8", "value_degrees": 107.8}
{"angle": "C7-C8-F9", "value_degrees": 112.1}
{"angle": "C7-C8-F10", "value_degrees": 111.6}
{"angle": "C7-C8-F11", "value_degrees": 109.3}
{"angle": "F9-C8-F10", "value_degrees": 107.6}
{"angle": "F9-C8-F11", "value_degrees": 107.9}

C=CCc1cccc(/C=C/c2ccc(N)cc2)c1:

{"bond": "C1=C2", "length_angstrom": 1.332}
{"bond": "C2-C3", "length_angstrom": 1.506}
{"bond": "C3-C4", "length_angstrom": 1.503}
{"bond": "C4:C5", "length_angstrom": 1.397}
{"bond": "C5:C6", "length_angstrom": 1.388}
{"bond": "C6:C7", "length_angstrom": 1.390}
{"bond": "C7:C8", "length_angstrom": 1.398}
{"bond": "C8-C9", "length_angstrom": 1.464}
{"bond": "C9=C10", "length_angstrom": 1.344}
{"bond": "C10-C11", "length_angstrom": 1.461}
{"bond": "C11:C12", "length_angstrom": 1.401}
{"bond": "C12:C13", "length_angstrom": 1.384}
{"bond": "C13:C14", "length_angstrom": 1.399}
{"bond": "C14-N15", "length_angstrom": 1.395}
{"bond": "C14:C16", "length_angstrom": 1.394}
{"bond": "C16:C17", "length_angstrom": 1.387}
{"bond": "C8:C18", "length_angstrom": 1.401}
{"bond": "C18:C4", "length_angstrom": 1.389}
{"bond": "C17:C11", "length_angstrom": 1.398}
{"bond": "C1-H19", "length_angstrom": 1.081}
{"bond": "C1-H20", "length_angstrom": 1.080}
{"bond": "C2-H21", "length_angstrom": 1.085}
{"bond": "C3-H22", "length_angstrom": 1.093}
{"bond": "C3-H23", "length_angstrom": 1.093}
{"bond": "C5-H24", "length_angstrom": 1.082}
{"bond": "C6-H25", "length_angstrom": 1.081}
{"bond": "C7-H26", "length_angstrom": 1.082}
{"bond": "C9-H27", "length_angstrom": 1.085}
{"bond": "C10-H28", "length_angstrom": 1.085}
{"bond": "C12-H29", "length_angstrom": 1.081}
{"bond": "C13-H30", "length_angstrom": 1.083}
{"bond": "N15-H31", "length_angstrom": 1.006}
{"bond": "N15-H32", "length_angstrom": 1.006}
{"bond": "C16-H33", "length_angstrom": 1.082}
{"bond": "C17-H34", "length_angstrom": 1.083}
{"bond": "C18-H35", "length_angstrom": 1.083}

{"angle": "C1-C2-C3", "value_degrees": 125.6}
{"angle": "C2-C3-C4", "value_degrees": 114.2}
{"angle": "C3-C4-C5", "value_degrees": 120.3}
{"angle": "C3-C4-C18", "value_degrees": 120.5}
{"angle": "C5-C4-C18", "value_degrees": 119.1}
{"angle": "C4-C5-C6", "value_degrees": 120.2}
{"angle": "C5-C6-C7", "value_degrees": 120.1}
{"angle": "C6-C7-C8", "value_degrees": 120.8}
{"angle": "C7-C8-C9", "value_degrees": 118.9}
{"angle": "C7-C8-C18", "value_degrees": 118.1}
{"angle": "C9-C8-C18", "value_degrees": 123.0}
{"angle": "C8-C9-C10", "value_degrees": 125.8}
{"angle": "C9-C10-C11", "value_degrees": 126.4}
{"angle": "C10-C11-C12", "value_degrees": 123.5}

C=CCc1cccc(/C=C\c2ccc(N)cc2)c1:

{"bond": "C1=C2", "length_angstrom": 1.332}
{"bond": "C2-C3", "length_angstrom": 1.500}
{"bond": "C3-C4", "length_angstrom": 1.512}
{"bond": "C4:C5", "length_angstrom": 1.394}
{"bond": "C5:C6", "length_angstrom": 1.392}
{"bond": "C6:C7", "length_angstrom": 1.389}
{"bond": "C7:C8", "length_angstrom": 1.398}
{"bond": "C8-C9", "length_angstrom": 1.473}
{"bond": "C9=C10", "length_angstrom": 1.344}
{"bond": "C10-C11", "length_angstrom": 1.473}
{"bond": "C11:C12", "length_angstrom": 1.398}
{"bond": "C12:C13", "length_angstrom": 1.385}
{"bond": "C13:C14", "length_angstrom": 1.397}
{"bond": "C14-N15", "length_angstrom": 1.399}
{"bond": "C14:C16", "length_angstrom": 1.395}
{"bond": "C16:C17", "length_angstrom": 1.389}
{"bond": "C8:C18", "length_angstrom": 1.396}
{"bond": "C18:C4", "length_angstrom": 1.392}
{"bond": "C17:C11", "length_angstrom": 1.396}
{"bond": "C1-H19", "length_angstrom": 1.081}
{"bond": "C1-H20", "length_angstrom": 1.083}
{"bond": "C2-H21", "length_angstrom": 1.085}
{"bond": "C3-H22", "length_angstrom": 1.092}
{"bond": "C3-H23", "length_angstrom": 1.092}
{"bond": "C5-H24", "length_angstrom": 1.082}
{"bond": "C6-H25", "length_angstrom": 1.081}
{"bond": "C7-H26", "length_angstrom": 1.082}
{"bond": "C9-H27", "length_angstrom": 1.084}
{"bond": "C10-H28", "length_angstrom": 1.085}
{"bond": "C12-H29", "length_angstrom": 1.081}
{"bond": "C13-H30", "length_angstrom": 1.083}
{"bond": "N15-H31", "length_angstrom": 1.007}
{"bond": "N15-H32", "length_angstrom": 1.007}
{"bond": "C16-H33", "length_angstrom": 1.083}
{"bond": "C17-H34", "length_angstrom": 1.083}
{"bond": "C18-H35", "length_angstrom": 1.082}

{"angle": "C1-C2-C3", "value_degrees": 124.6}
{"angle": "C2-C3-C4", "value_degrees": 111.4}
{"angle": "C3-C4-C5", "value_degrees": 121.6}
{"angle": "C3-C4-C18", "value_degrees": 119.5}
{"angle": "C5-C4-C18", "value_degrees": 118.9}
{"angle": "C4-C5-C6", "value_degrees": 120.3}
{"angle": "C5-C6-C7", "value_degrees": 120.2}
{"angle": "C6-C7-C8", "value_degrees": 120.4}
{"angle": "C7-C8-C9", "value_degrees": 119.8}
{"angle": "C7-C8-C18", "value_degrees": 118.6}
{"angle": "C9-C8-C18", "value_degrees": 121.7}
{"angle": "C8-C9-C10", "value_degrees": 127.4}
{"angle": "C9-C10-C11", "value_degrees": 127.1}
{"angle": "C10-C11-C12", "value_degrees": 121.9}

CO[C@H](N[C@H]1CCC[C@H](NCOc2nnc[nH]2)O1)[N@@]1C[C@H]1C:

{"bond": "C1-O2", "length_angstrom": 1.419}
{"bond": "O2-C3", "length_angstrom": 1.403}
{"bond": "C3-N4", "length_angstrom": 1.443}
{"bond": "N4-C5", "length_angstrom": 1.427}
{"bond": "C5-C6", "length_angstrom": 1.518}
{"bond": "C6-C7", "length_angstrom": 1.525}
{"bond": "C7-C8", "length_angstrom": 1.523}
{"bond": "C8-C9", "length_angstrom": 1.520}
{"bond": "C9-N10", "length_angstrom": 1.453}
{"bond": "N10-C11", "length_angstrom": 1.409}
{"bond": "C11-O12", "length_angstrom": 1.473}
{"bond": "O12-C13", "length_angstrom": 1.326}
{"bond": "C13:N14", "length_angstrom": 1.305}
{"bond": "N14:N15", "length_angstrom": 1.395}
{"bond": "N15:C16", "length_angstrom": 1.299}
{"bond": "C16:N17", "length_angstrom": 1.370}
{"bond": "C9-O18", "length_angstrom": 1.415}
{"bond": "C3-N19", "length_angstrom": 1.451}
{"bond": "N19-C20", "length_angstrom": 1.466}
{"bond": "C20-C21", "length_angstrom": 1.483}
{"bond": "C21-C22", "length_angstrom": 1.505}
{"bond": "O18-C5", "length_angstrom": 1.447}
{"bond": "C21-N19", "length_angstrom": 1.465}
{"bond": "N17:C13", "length_angstrom": 1.358}
{"bond": "C1-H23", "length_angstrom": 1.086}
{"bond": "C1-H24", "length_angstrom": 1.090}
{"bond": "C1-H25", "length_angstrom": 1.090}
{"bond": "C3-H26", "length_angstrom": 1.092}
{"bond": "N4-H27", "length_angstrom": 1.009}
{"bond": "C5-H28", "length_angstrom": 1.092}
{"bond": "C6-H29", "length_angstrom": 1.090}
{"bond": "C6-H30", "length_angstrom": 1.092}
{"bond": "C7-H31", "length_angstrom": 1.090}
{"bond": "C7-H32", "length_angstrom": 1.092}
{"bond": "C8-H33", "length_angstrom": 1.091}
{"bond": "C8-H34", "length_angstrom": 1.092}
{"bond": "C9-H35", "length_angstrom": 1.094}
{"bond": "N10-H36", "length_angstrom": 1.012}
{"bond": "C11-H37", "length_angstrom": 1.085}
{"bond": "C11-H38", "length_angstrom": 1.087}
{"bond": "C16-H39", "length_angstrom": 1.075}
{"bond": "N17-H40", "length_angstrom": 1.003}
{"bond": "C20-H41", "length_angstrom": 1.081}
{"bond": "C20-H42", "length_angstrom": 1.084}
{"bond": "C21-H43", "length_angstrom": 1.083}
{"bond": "C22-H44", "length_angstrom": 1.090}
{"bond": "C22-H45", "length_angstrom": 1.089}
{"bond": "C22-H46", "length_angstrom": 1.087}

{"angle": "C1-O2-C3", "value_degrees": 114.5}
{"angle": "O2-C3-N4", "value_degrees": 113.2}
{"angle": "O2-C3-N19", "value_degrees": 110.3}
{"angle": "N4-C3-N19", "value_degrees": 106.9}
{"angle": "C3-N4-C5", "value_degrees": 116.9}
{"angle": "N4-C5-C6", "value_degrees": 112.6}
{"angle": "N4-C5-O18", "value_degrees": 108.7}
{"angle": "C6-C5-O18", "value_degrees": 110.3}
{"angle": "C5-C6-C7", "value_degrees": 110.3}
{"angle": "C6-C7-C8", "value_degrees": 109.7}
{"angle": "C7-C8-C9", "value_degrees": 110.9}
{"angle": "C8-C9-N10", "value_degrees": 109.9}
{"angle": "C8-C9-O18", "value_degrees": 111.8}
{"angle": "N10-C9-O18", "value_degrees": 109.7}